Bond strengths (computed, isolated molecules, 298.15 K, ±0.02 eV)

c1n[nH]c2c1NCC2

| bond | radicals formed | bond dissociation enthalpy (eV) |
| --- | --- | --- |
| C-H | [c]1n[nH]c2c1NCC2 + [H] (hydrogen atom) | 5.091 |
| C-H | [CH]1Cc2[nH]ncc2N1 + [H] (hydrogen atom) | 3.949 |
| N-H | C1=N[N]C2=C1NCC2 + [H] (hydrogen atom) | 3.799 |
| C-H | [CH]1CNc2cn[nH]c21 + [H] (hydrogen atom) | 3.595 |
| N-H | c1n[nH]c2c1[N]CC2 + [H] (hydrogen atom) | 3.488 |

CC(=N)COC(F)(F)F

| bond | radicals formed | bond dissociation enthalpy (eV) |
| --- | --- | --- |
| C-F | CC(=N)CO[C](F)F + [F] (fluorine atom) | 5.557 |
| C-O | CC(=N)C[O] + F[C](F)F | 4.508 |
| C-H | [CH2]C(=N)COC(F)(F)F + [H] (hydrogen atom) | 4.063 |
| N-H | CC(=[N])COC(F)(F)F + [H] (hydrogen atom) | 4.022 |
| C-C | [CH3] (methyl radical) + N=[C]COC(F)(F)F | 3.990 |
| C-H | CC(=N)[CH]OC(F)(F)F + [H] (hydrogen atom) | 3.893 |
| C-O | [CH2]C(C)=N + [O]C(F)(F)F | 3.864 |
| C-C | C[C]=N + [CH2]OC(F)(F)F | 3.811 |

O=CCC(=O)c1ccc(F)cc1

| bond | radicals formed | bond dissociation enthalpy (eV) |
| --- | --- | --- |
| C-F | O=CCC(=O)c1cc[c]cc1 + [F] (fluorine atom) | 5.498 |
| C-H | O=CCC(=O)c1c[c]c(F)cc1 + [H] (hydrogen atom) | 5.002 |
| C-H | O=CCC(=O)c1[c]cc(F)cc1 + [H] (hydrogen atom) | 4.884 |
| C-C | O=[C]CC=O + Fc1cc[c]cc1 | 4.327 |
| C-H | O=C[CH]C(=O)c1ccc(F)cc1 + [H] (hydrogen atom) | 3.912 |
| C-H | O=[C]CC(=O)c1ccc(F)cc1 + [H] (hydrogen atom) | 3.896 |
| C-C | [CH]=O (formyl radical) + [CH2]C(=O)c1ccc(F)cc1 | 3.321 |
| C-C | [CH2]C=O + O=[C]c1ccc(F)cc1 | 3.283 |

O=S(=O)(O)OCF

| bond | radicals formed | bond dissociation enthalpy (eV) |
| --- | --- | --- |
| C-F | [CH2]OS(=O)(=O)O + [F] (fluorine atom) | 5.065 |
| O-H | [O]S(=O)(=O)OCF + [H] (hydrogen atom) | 4.819 |
| C-H | O=S(=O)(O)O[CH]F + [H] (hydrogen atom) | 4.485 |
| C-O | [O]S(=O)(=O)O + [CH2]F | 4.092 |
| O-S | O=[S](=O)OCF + [OH] (hydroxyl radical) | 4.052 |
| O-S | O=[S](=O)O + [O]CF | 3.412 |

CS(=O)(=O)c1c[nH]c(CO)n1

| bond | radicals formed | bond dissociation enthalpy (eV) |
| --- | --- | --- |
| C-H | CS(=O)(=O)c1[c][nH]c(CO)n1 + [H] (hydrogen atom) | 5.332 |
| C-C | CS(=O)(=O)c1c[nH][c]n1 + [CH2]O | 4.662 |
| O-H | CS(=O)(=O)c1c[nH]c(C[O])n1 + [H] (hydrogen atom) | 4.579 |
| C-H | [CH2]S(=O)(=O)c1c[nH]c(CO)n1 + [H] (hydrogen atom) | 4.539 |
| N-H | CS(=O)(=O)C1=C[N]C(CO)=N1 + [H] (hydrogen atom) | 4.267 |
| C-S | C[S](=O)=O + OCc1n[c]c[nH]1 | 3.809 |
| C-H | CS(=O)(=O)c1c[nH]c([CH]O)n1 + [H] (hydrogen atom) | 3.687 |
| C-O | [CH2]c1nc(S(C)(=O)=O)c[nH]1 + [OH] (hydroxyl radical) | 3.598 |
| C-S | [CH3] (methyl radical) + O=[S](=O)c1c[nH]c(CO)n1 | 3.175 |

C[Si](C)(C)CON=O

| bond | radicals formed | bond dissociation enthalpy (eV) |
| --- | --- | --- |
| C-H | [CH2][Si](C)(C)CON=O + [H] (hydrogen atom) | 4.388 |
| C-Si | [CH3] (methyl radical) + C[Si](C)CON=O | 4.039 |
| C-H | C[Si](C)(C)[CH]ON=O + [H] (hydrogen atom) | 3.970 |
| C-Si | C[Si](C)C + [CH2]ON=O | 3.725 |
| C-O | [CH2][Si](C)(C)C + [O]N=O | 2.373 |
| N-O | C[Si](C)(C)C[O] + [N]=O | 1.425 |

FC(F)(F)c1nc(Br)cs1

| bond | radicals formed | bond dissociation enthalpy (eV) |
| --- | --- | --- |
| C-F | [F] (fluorine atom) + F[C](F)c1nc(Br)cs1 | 5.426 |
| C-H | FC(F)(F)c1nc(Br)[c]s1 + [H] (hydrogen atom) | 5.215 |
| C-C | F[C](F)F + Brc1cs[c]n1 | 4.542 |
| C-Br | FC(F)(F)c1n[c]cs1 + [Br] (bromine atom) | 3.517 |